**Deprotonation enthalpies (computed, gas phase, 298.15 K, ±0.5 kcal/mol)**

O=[N+]([O-])COCS

ion formed            atom  deprotonation enthalpy (kcal/mol)
O=[N+]([O-])COC[S-]   S     335.7
O=[N+]([O-])[CH-]OCS  C     351.4

C#CC1CN(S)CCO1

ion formed         atom  deprotonation enthalpy (kcal/mol)
C#CC1CN([S-])CCO1  S     347.1
[C-]#CC1CN(S)CCO1  C     371.2

O=[N+]([O-])COCO

ion formed            atom  deprotonation enthalpy (kcal/mol)
O=[N+]([O-])[CH-]OCO  C     346.2

CC(=O)C(=O)CN(C)C

ion formed              atom  deprotonation enthalpy (kcal/mol)
CC(=O)C(=O)[CH-]N(C)C   C     350.0
[CH2-]C(=O)C(=O)CN(C)C  C     353.9

COC(=O)OC[N+](=O)[O-]

ion formed                 atom  deprotonation enthalpy (kcal/mol)
COC(=O)O[CH-][N+](=O)[O-]  C     352.2

NCC1=CC1C(F)(F)F

ion formed            atom  deprotonation enthalpy (kcal/mol)
[NH-]CC1=CC1C(F)(F)F  N     383.7

CC(C(=O)O)C1CC1

ion formed          atom  deprotonation enthalpy (kcal/mol)
CC(C(=O)[O-])C1CC1  O     344.0
C[C-](C(=O)O)C1CC1  C     369.0

CS(=O)(=O)C=O

ion formed          atom  deprotonation enthalpy (kcal/mol)
[CH2-]S(=O)(=O)C=O  C     354.8